Geometry, computed (isolated molecules, Å, at the energy minimum):

**CN[C@@H]1CCCOc2cncc(/C=N/[C@H]3C[C@@H]3C(C)=O)c21, C16H21N3O2**

Rotational constants (GHz): 0.612, 0.156, 0.142

42
CN[C@@H]1CCCOc2cncc(/C=N/[C@H]3C[C@@H]3C(C)=O)c21
H -2.998 0.339 -2.165
H -3.295 -0.747 -3.505
H -1.208 -0.722 -0.434
N -0.263 3.902 -1.221
C -0.014 -0.404 2.903
O 1.082 -0.949 5.537
H -2.661 1.732 -4.090
H -0.126 3.706 0.816
C -0.421 3.238 -2.362
H -0.682 -1.215 -3.347
H -1.748 -2.019 -2.217
C -0.559 1.853 -2.438
C -0.523 1.063 -1.289
H -0.093 0.385 3.645
O -0.675 1.306 -3.688
C -0.538 -1.745 3.280
C 1.651 -1.395 4.561
H -0.356 1.918 2.077
H 1.504 -1.947 2.429
H 3.164 -2.881 4.313
H -0.952 -2.346 2.486
C -0.262 1.187 1.267
C -1.379 -1.043 -2.527
C -0.242 3.163 -0.115
N 0.655 -1.125 -1.163
H 3.666 -1.259 3.870
H -1.894 0.415 -4.996
C -1.999 0.865 -4.011
H 0.934 -1.001 -0.198
H -0.982 -1.833 4.260
H 1.417 -0.822 -3.093
C -0.347 1.769 -0.078
N -0.071 -0.047 1.531
H 1.951 0.404 -1.944
H 3.499 -1.685 5.593
C 1.706 -0.659 -2.056
C 0.953 -1.526 3.256
C -2.521 -0.157 -3.013
H 2.606 -1.240 -1.867
H -0.433 3.812 -3.281
C 3.090 -1.831 4.598
C -0.634 -0.456 -1.322

**CN[C@@H]1CCCOc2cncc(/C=N/[C@H]3C[C@H]3C(C)=O)c21, C16H21N3O2**

Rotational constants (GHz): 0.487, 0.236, 0.187

42
CN[C@@H]1CCCOc2cncc(/C=N/[C@H]3C[C@H]3C(C)=O)c21
H 0.172 0.410 -0.555
H 1.854 1.897 -1.175
C 0.038 1.909 2.421
H -1.293 -3.200 -2.938
H -1.025 -1.300 -4.693
C -2.244 0.469 2.553
H 3.011 3.399 0.525
C -1.676 -2.478 -2.231
H 0.283 -1.015 -3.556
N -0.853 -1.695 0.060
C -1.308 0.147 1.572
H -0.796 -3.667 -0.615
H 1.237 -1.138 0.922
H -2.755 -1.201 0.694
H 3.082 2.758 2.835
C 2.715 2.371 0.738
C -0.123 0.908 1.457
O 1.093 2.761 2.508
C 0.818 0.706 0.282
C 2.427 -0.831 -0.651
H 2.392 1.159 2.480
O -2.315 -0.206 -2.102
C -2.752 -2.895 -1.255
H 3.570 1.728 0.522
C -1.656 -1.056 -2.665
H 3.045 -1.695 -0.418
N -2.092 1.445 3.449
C -0.738 -0.727 -3.811
H 0.791 2.802 -0.129
C -0.961 2.132 3.376
H 1.702 -1.117 -1.427
H -0.805 2.925 4.097
C -1.685 -0.982 0.710
C 1.526 1.996 -0.140
H -3.157 -3.890 -1.349
C -1.354 -2.753 -0.759
N 1.782 -0.361 0.568
H -3.460 -2.111 -1.031
C 2.382 2.213 2.205
H -3.165 -0.098 2.615
H 3.076 -0.058 -1.059
H -0.782 0.336 -4.029

**CN[C@@H]1CCCOc2cncc(/C=N\[C@@H]3C[C@@H]3C(C)=O)c21, C16H21N3O2**

Rotational constants (GHz): 0.466, 0.262, 0.213

42
CN[C@@H]1CCCOc2cncc(/C=N\[C@@H]3C[C@@H]3C(C)=O)c21
C -1.714 -0.692 1.082
H -2.608 2.034 1.454
H 1.829 -3.490 -3.231
C -2.905 -0.064 1.805
C 2.730 -2.480 -0.529
O -1.350 1.416 2.966
H 0.507 2.804 3.848
C 1.252 1.495 0.379
H -0.683 2.531 -1.405
C -0.962 0.266 0.159
H 3.180 -3.002 0.300
H 1.891 -1.731 -3.286
H -1.005 -1.081 1.816
H 1.821 1.735 -1.737
C -1.314 1.724 -1.776
C 2.140 2.293 1.093
C -0.007 1.172 0.922
H -0.705 1.074 -2.416
O -0.744 -2.503 -1.866
H -2.100 2.171 -2.382
H 3.280 -2.505 -1.458
N 1.894 2.761 2.318
C -0.251 1.668 2.210
C 0.722 2.442 2.850
H 0.672 -2.900 0.203
N 2.076 -0.194 -1.247
C -2.611 1.339 2.291
N -1.923 1.025 -0.652
H -3.769 -0.005 1.142
H -2.047 -1.544 0.486
H -3.187 -0.701 2.644
H -2.584 0.350 -1.021
H 3.100 2.550 0.662
C 2.002 -1.205 -0.248
H -0.340 -0.350 -0.494
C 1.221 -2.585 -3.204
H 0.511 -2.592 -4.025
C 1.724 0.995 -0.946
C 0.472 -2.517 -1.904
H -3.346 1.661 3.027
H 1.899 -0.894 0.785
C 1.231 -2.475 -0.618